**Proton affinities of Nc1coc(CCO)n1 (computed, isolated molecules, 298.15 K, ±2 kJ/mol)**

| ion formed | atom | proton affinity (kJ/mol) |
| --- | --- | --- |
| Nc1coc(CCO)[nH+]1 | N | 935.0 |